Isomers, calculated (gas phase, 298.15 K)

C9H15BrO (±0.2 kcal/mol):

isomer,relative enthalpy (kcal/mol)
CC[C@@H]1CC[C@@H](C=O)C[C@@H]1Br,0.0
CC[C@@H]1CC[C@@H](C=O)C[C@H]1Br,1.3
CC[C@@H]1CC[C@H](C=O)C[C@@H]1Br,6.8
CC[C@@H]1CC[C@H](C=O)C[C@H]1Br,1.3

C8H10O4 (±0.2 kcal/mol):

isomer,relative enthalpy (kcal/mol)
C=C(CO/C=C\C(=O)O)C(C)=O,3.0
C=C(CO/C=C/C(=O)O)C(C)=O,0.0

C16H19NO (±0.8 kcal/mol):

isomer,relative enthalpy (kcal/mol)
Cc1ccc(C[C@@H](CN)Oc2ccccc2)cc1,0.0
COc1ccc([C@@H](CN)Cc2ccccc2)cc1,4.3